Bond strengths of FC(F)(F)OC1CCc2ccnnc2C1 (computed, gas phase, 298.15 K, ±0.6 kcal/mol)

bond	radicals formed	bond dissociation enthalpy (kcal/mol)
C-F	[F] + F[C](F)OC1CCc2ccnnc2C1	127.4
C-O	F[C](F)F + [O]C1CCc2ccnnc2C1	105.4
C-O	[O]C(F)(F)F + [CH]1CCc2ccnnc2C1	99.0
C-H	FC(F)(F)O[C]1CCc2ccnnc2C1 + [H]	98.8
C-H	FC(F)(F)OC1[CH]Cc2ccnnc2C1 + [H]	100.2
C-H	FC(F)(F)OC1C[CH]c2ccnnc2C1 + [H]	86.5
C-H	FC(F)(F)OC1CCc2[c]cnnc2C1 + [H]	111.0
C-H	FC(F)(F)OC1CCc2c[c]nnc2C1 + [H]	109.0
C-H	FC(F)(F)OC1[CH]c2nnccc2CC1 + [H]	89.3